**Tautomers (computed, gas phase, 298.15 K, machine-learned potential, ±2 kJ/mol)**

| tautomer A | tautomer B | ΔH (A to B) (kJ/mol) | ΔG (A to B) (kJ/mol) |
| --- | --- | --- | --- |
| [O-][N+](O)=CN=CCS | O=[N+]([O-])CN=CCS | -35.9 | -37.1 |
| [O-][N+](O)=CN=CCc1ccccc1 | O=[N+]([O-])CN=CCc1ccccc1 | -33.0 | -35.1 |
| C#CCCCCC=C(O)O | C#CCCCCCC(=O)O | -107.8 | -108.7 |
| C#CCCCCC=C(O)OC | C#CCCCCCC(=O)OC | -107.4 | -108.2 |